**Conformers, computed (gas phase, atoms numbered as in the SMILES, hydrogens last, machine-learned potential, ±0.4 kJ/mol)**

**CC(=O)O/C=C\c1cccc(B(O)O)c1**

conformer: shape | ΔE (kJ/mol)
1: C1-C2-O4-C5 179°; C2-O4-C5-C6 178°; C5-C6-C7-C8 -180°; C10-C11-B12-O13 178°; C11-B12-O13-H24 180° | 0.0
2: C1-C2-O4-C5 180°; C2-O4-C5-C6 176°; C5-C6-C7-C8 -175°; C10-C11-B12-O13 8°; C11-B12-O13-H24 -179° | 0.6
3: C1-C2-O4-C5 180°; C2-O4-C5-C6 179°; C5-C6-C7-C8 0°; C10-C11-B12-O13 180°; C11-B12-O13-H24 180° | 9.0
4: C1-C2-O4-C5 -180°; C2-O4-C5-C6 179°; C5-C6-C7-C8 3°; C10-C11-B12-O13 -151°; C11-B12-O13-H24 5° | 11.5

**N[C@@]12C[C@@H]1C[C@@](N)(F)[C@@H]2CSc1ccccc1**

1: H18-N1-C2-C3 -140°; C5-C6-N7-H25 174°; C6-C9-C10-S11 62°; C9-C10-S11-C12 61°; C10-S11-C12-C13 -109° | 0.0
2: H18-N1-C2-C3 -17°; C5-C6-N7-H25 54°; C6-C9-C10-S11 63°; C9-C10-S11-C12 59°; C10-S11-C12-C13 36° | 1.3
3: H18-N1-C2-C3 -138°; C5-C6-N7-H25 175°; C6-C9-C10-S11 78°; C9-C10-S11-C12 -88°; C10-S11-C12-C13 114° | 5.2
4: H18-N1-C2-C3 86°; C5-C6-N7-H25 -180°; C6-C9-C10-S11 84°; C9-C10-S11-C12 66°; C10-S11-C12-C13 64° | 8.5
5: H18-N1-C2-C3 84°; C5-C6-N7-H25 54°; C6-C9-C10-S11 -175°; C9-C10-S11-C12 -171°; C10-S11-C12-C13 173° | 11.1

**N[C@@]12C[C@@H]1C[C@@](N)(F)[C@H]2CSc1ccccc1**

1: H18-N1-C2-C3 -152°; C5-C6-N7-H25 57°; C6-C9-C10-S11 -71°; C9-C10-S11-C12 -64°; C10-S11-C12-C13 101° | 0.0
2: H18-N1-C2-C3 94°; C5-C6-N7-H25 177°; C6-C9-C10-S11 -168°; C9-C10-S11-C12 -174°; C10-S11-C12-C13 -4° | 3.7
3: H18-N1-C2-C3 -129°; C5-C6-N7-H25 58°; C6-C9-C10-S11 -70°; C9-C10-S11-C12 -63°; C10-S11-C12-C13 -66° | 4.6
4: H18-N1-C2-C3 -130°; C5-C6-N7-H25 180°; C6-C9-C10-S11 67°; C9-C10-S11-C12 -180°; C10-S11-C12-C13 99° | 4.7
5: H18-N1-C2-C3 -157°; C5-C6-N7-H25 -180°; C6-C9-C10-S11 -168°; C9-C10-S11-C12 151°; C10-S11-C12-C13 27° | 5.2

**O=C(/C=C(/O)Cc1ccccc1)CCl**

1: O1-C2-C3-C4 -5°; C3-C4-O5-H16 -3°; C3-C4-C6-C7 98°; C4-C6-C7-C8 80°; O1-C2-C13-Cl14 141° | 0.0
2: O1-C2-C3-C4 8°; C3-C4-O5-H16 -172°; C3-C4-C6-C7 151°; C4-C6-C7-C8 98°; O1-C2-C13-Cl14 -135° | 0.6
3: O1-C2-C3-C4 7°; C3-C4-O5-H16 -171°; C3-C4-C6-C7 143°; C4-C6-C7-C8 101°; O1-C2-C13-Cl14 -136° | 0.7
4: O1-C2-C3-C4 3°; C3-C4-O5-H16 -173°; C3-C4-C6-C7 153°; C4-C6-C7-C8 95°; O1-C2-C13-Cl14 133° | 1.2